Calculated positions (Å), relaxed positions (Å), forces (eV/Å, ±0.009) and work on the way back, half of force times distance (eV), distorted molecules. Atoms in the order of the SMILES, hydrogens last

**OB(O)[C@@H](Cl)CF**

atom x y z x0 y0 z0 Fx Fy Fz work
O1 1.022 1.415 0.855 1.022 1.415 0.855 0.081 0.017 -0.008 0.000
B2 0.025 1.057 0.006 0.025 1.057 0.006 -0.624 0.549 0.042 0.000
O3 -0.381 1.893 -0.973 -0.381 1.893 -0.973 0.094 0.047 -0.100 0.000
C4 -0.611 -0.381 0.267 -0.611 -0.381 0.267 -0.566 2.504 -0.069 0.000
Cl5 -1.966 -0.702 -0.870 -1.966 -0.702 -0.870 0.311 -0.175 0.094 0.000
C6 0.514 -1.274 0.157 0.424 -1.472 0.166 -3.520 -7.712 -0.323 0.920
F7 1.096 -1.370 -1.041 1.096 -1.370 -1.041 1.109 1.228 -1.215 0.000
H8 1.384 2.279 0.647 1.384 2.279 0.647 -0.009 -0.018 -0.003 0.000
H9 -1.081 1.506 -1.507 -1.081 1.506 -1.507 0.005 0.017 0.033 0.000
H10 -1.043 -0.419 1.268 -1.043 -0.419 1.268 0.232 -0.140 -0.060 0.000
H11 1.154 -1.343 0.966 1.154 -1.343 0.966 1.632 0.819 1.353 0.000
H12 -0.021 -2.463 0.215 -0.021 -2.463 0.215 1.255 2.864 0.257 0.000

Sum of the work: 0.920 eV. Energy above the relaxed shape: 1.076 eV

**N#CNC(=O)Nc1ccc([N+](=O)[O-])cc1**

atom x y z x0 y0 z0 Fx Fy Fz work
N1 3.261 -3.455 1.001 3.261 -3.455 1.001 -0.027 0.055 0.045 0.000
C2 2.883 -2.645 1.743 2.883 -2.645 1.743 0.028 -0.054 -0.048 0.000
N3 2.386 -1.676 2.514 2.386 -1.676 2.514 0.018 -0.039 -0.013 0.000
C4 1.422 -0.738 2.088 1.422 -0.738 2.088 -0.020 0.055 0.054 0.000
O5 1.025 0.095 2.863 1.025 0.095 2.863 0.013 -0.001 0.020 0.000
N6 1.049 -0.906 0.790 1.049 -0.906 0.790 -0.201 0.380 0.314 0.000
C7 0.125 -0.131 0.072 0.125 -0.131 0.072 1.615 -3.488 -3.293 0.000
C8 -0.090 -0.497 -1.260 -0.090 -0.497 -1.260 0.398 -0.730 -0.508 0.000
C9 -0.978 0.211 -2.049 -0.978 0.211 -2.049 -0.026 0.036 -0.028 0.000
C10 -1.647 1.289 -1.488 -1.647 1.289 -1.488 -0.596 0.380 -0.712 0.000
N11 -2.588 2.049 -2.316 -2.588 2.049 -2.316 0.054 -0.114 -0.112 0.000
O12 -3.163 2.993 -1.796 -3.163 2.993 -1.796 -0.008 0.026 0.044 0.000
O13 -2.737 1.691 -3.474 -2.737 1.691 -3.474 -0.054 0.024 -0.083 0.000
C14 -1.451 1.665 -0.171 -1.451 1.665 -0.171 -2.999 1.799 -3.929 0.000
C15 -0.592 0.899 0.416 -0.559 0.954 0.621 2.221 2.792 11.729 1.316
H16 2.681 -1.584 3.471 2.681 -1.584 3.471 -0.004 0.008 0.008 0.000
H17 1.478 -1.661 0.279 1.478 -1.661 0.279 -0.059 0.044 -0.065 0.000
H18 0.442 -1.340 -1.681 0.442 -1.340 -1.681 -0.019 -0.030 -0.119 0.000
H19 -1.155 -0.056 -3.078 -1.155 -0.056 -3.078 -0.001 0.007 0.018 0.000
H20 -1.992 2.509 0.227 -1.992 2.509 0.227 0.215 -0.139 0.255 0.000
H21 -0.395 1.235 1.646 -0.395 1.235 1.646 -0.547 -1.010 -3.575 0.000

Sum of the work: 1.316 eV. Energy above the relaxed shape: 1.440 eV

**C[S@@](=O)[C@@H]1C(=O)OC[C@H]1Cc1ccccc1**

atom x y z x0 y0 z0 Fx Fy Fz work
C1 1.191 2.359 -2.527 1.191 2.359 -2.527 -0.023 0.031 -0.010 0.000
S2 0.578 2.418 -0.845 0.578 2.418 -0.845 -0.005 -0.077 0.052 0.000
O3 -0.405 3.525 -0.773 -0.405 3.525 -0.773 -0.014 0.025 -0.018 0.000
C4 -0.380 0.865 -0.855 -0.380 0.865 -0.855 0.094 0.108 0.434 0.000
C5 -1.465 0.874 -1.918 -1.465 0.874 -1.918 -0.750 1.659 9.783 0.000
O6 -1.341 0.689 -2.997 -1.330 0.672 -3.091 1.282 -1.886 -10.918 0.536
O7 -2.653 1.132 -1.346 -2.653 1.132 -1.346 -0.610 0.165 0.718 0.000
C8 -2.495 1.393 0.062 -2.495 1.393 0.062 -0.060 0.016 -0.112 0.000
C9 -1.160 0.751 0.452 -1.160 0.751 0.452 0.033 -0.014 -0.014 0.000
C10 -1.341 -0.712 0.875 -1.341 -0.712 0.875 -0.011 0.003 0.028 0.000
C11 -0.033 -1.402 1.146 -0.033 -1.402 1.146 0.006 -0.011 -0.007 0.000
C12 0.716 -1.074 2.277 0.716 -1.074 2.277 -0.015 0.000 -0.005 0.000
C13 1.948 -1.670 2.511 1.948 -1.670 2.511 0.023 -0.019 -0.012 0.000
C14 2.453 -2.607 1.613 2.453 -2.607 1.613 -0.005 -0.005 0.005 0.000
C15 1.714 -2.945 0.486 1.714 -2.945 0.486 -0.003 0.026 0.016 0.000
C16 0.480 -2.344 0.256 0.480 -2.344 0.256 -0.006 -0.001 0.007 0.000
H17 1.792 3.257 -2.650 1.792 3.257 -2.650 -0.018 -0.021 -0.009 0.000
H18 0.357 2.348 -3.224 0.357 2.348 -3.224 0.026 0.020 -0.003 0.000
H19 1.811 1.473 -2.649 1.811 1.473 -2.649 0.020 -0.020 -0.008 0.000
H20 0.333 0.059 -1.028 0.333 0.059 -1.028 0.002 -0.010 -0.005 0.000
H21 -2.484 2.470 0.206 -2.484 2.470 0.206 0.005 -0.006 0.029 0.000
H22 -3.345 0.943 0.568 -3.345 0.943 0.568 0.003 0.002 0.024 0.000
H23 -0.683 1.310 1.257 -0.683 1.310 1.257 0.006 0.011 0.043 0.000
H24 -1.967 -0.731 1.771 -1.967 -0.731 1.771 0.010 -0.004 -0.021 0.000
H25 -1.887 -1.247 0.093 -1.887 -1.247 0.093 0.003 0.010 0.004 0.000
H26 0.328 -0.350 2.983 0.328 -0.350 2.983 -0.002 0.007 0.001 0.000
H27 2.515 -1.407 3.392 2.515 -1.407 3.392 0.003 0.005 0.012 0.000
H28 3.411 -3.072 1.795 3.411 -3.072 1.795 -0.005 0.004 0.000 0.000
H29 2.095 -3.675 -0.213 2.095 -3.675 -0.213 0.007 -0.017 -0.015 0.000
H30 -0.095 -2.614 -0.622 -0.095 -2.614 -0.622 0.002 -0.001 0.003 0.000

Sum of the work: 0.536 eV. Energy above the relaxed shape: 0.481 eV

**N#CC[C@@H](C#N)Cc1ccc(N)cc1**

atom x y z x0 y0 z0 Fx Fy Fz work
N1 -1.055 -2.992 -2.461 -1.082 -2.987 -2.470 -0.587 1.470 0.571 0.009
C2 -1.462 -1.958 -2.091 -1.468 -1.969 -2.082 0.472 -1.124 -0.721 0.002
C3 -1.922 -0.635 -1.660 -1.914 -0.661 -1.605 1.976 -0.676 1.943 0.070
C4 -1.077 0.520 -2.179 -1.030 0.460 -2.178 1.405 -4.372 -3.180 0.163
C5 -1.594 1.706 -1.751 -1.569 1.752 -1.740 -1.972 6.448 2.088 0.135
N6 -1.943 2.774 -1.371 -1.992 2.769 -1.388 0.760 -2.881 -0.988 -0.003
C7 0.398 0.318 -1.835 0.455 0.315 -1.782 0.610 -1.624 1.174 0.051
C8 0.699 0.213 -0.366 0.675 0.203 -0.299 -0.895 -0.276 2.206 0.086
C9 0.850 -1.074 0.265 0.846 -1.042 0.305 -0.352 5.818 2.737 0.149
C10 0.978 -1.167 1.657 1.012 -1.161 1.679 0.963 0.182 1.726 0.036
C11 1.073 -0.028 2.502 1.016 -0.026 2.491 -1.763 1.236 -2.661 0.066
N12 1.106 -0.132 3.892 1.122 -0.142 3.876 -1.073 3.796 -1.299 -0.017
C13 0.865 1.242 1.840 0.851 1.226 1.892 0.316 0.235 2.971 0.073
C14 0.638 1.391 0.495 0.685 1.335 0.519 0.854 -2.429 -1.144 0.074
H15 -1.907 -0.624 -0.555 -1.863 -0.650 -0.517 0.186 -0.056 -0.332 -0.001
H16 -2.895 -0.457 -1.902 -2.952 -0.513 -1.898 -2.768 0.102 -0.959 0.074
H17 -1.159 0.425 -3.322 -1.100 0.439 -3.267 0.133 0.541 1.391 0.046
H18 0.831 -0.605 -2.289 0.835 -0.580 -2.280 -0.666 0.752 -0.147 0.007
H19 0.936 1.147 -2.144 0.996 1.169 -2.190 1.037 1.575 -1.222 0.077
H20 1.019 -1.883 -0.254 0.853 -1.937 -0.306 0.339 -4.125 -2.936 0.160
H21 1.154 -2.119 2.210 1.140 -2.139 2.124 -0.286 0.417 -1.003 0.041
H22 1.466 0.712 4.380 1.470 0.680 4.339 -0.220 -1.360 -0.532 0.032
H23 1.514 -0.961 4.063 1.598 -0.972 4.189 1.839 -3.050 1.823 0.209
H24 0.868 2.126 2.565 0.852 2.116 2.507 -0.020 -0.994 -1.382 0.045
H25 0.576 2.362 0.053 0.561 2.316 0.080 -0.289 0.395 -0.124 -0.009

Sum of the work: 1.574 eV. Energy above the relaxed shape: 1.568 eV

**O=CC[C@@H](Cl)Cc1ccccc1**

atom x y z x0 y0 z0 Fx Fy Fz work
O1 2.862 -1.650 -0.304 2.797 -1.598 -0.308 -0.138 0.782 0.203 0.024
C2 2.582 -0.857 0.585 2.578 -0.859 0.622 0.601 -2.365 -1.110 -0.019
C3 1.361 -0.982 1.378 1.328 -0.875 1.455 -1.316 4.606 1.909 0.342
C4 0.240 -1.818 0.945 0.273 -1.851 0.968 1.600 -5.539 2.449 0.146
Cl5 -1.051 -1.945 2.262 -1.026 -1.911 2.216 0.525 0.467 -0.396 0.024
C6 -0.338 -1.559 -0.336 -0.319 -1.523 -0.406 2.823 3.622 -2.670 0.185
C7 -0.696 -0.042 -0.513 -0.683 -0.076 -0.600 3.874 -3.129 -2.899 0.204
C8 0.216 0.761 -1.281 0.186 0.775 -1.286 -1.958 0.244 1.361 0.028
C9 -0.138 2.084 -1.447 -0.114 2.124 -1.444 0.578 1.648 -0.969 0.038
C10 -1.357 2.673 -0.936 -1.291 2.642 -0.914 2.821 -0.705 -0.632 0.097
C11 -2.103 1.814 -0.212 -2.168 1.801 -0.238 -3.083 0.980 0.210 0.091
C12 -1.855 0.450 -0.161 -1.867 0.451 -0.084 -3.845 -0.278 3.893 0.173
H13 3.324 -0.138 0.896 3.329 -0.109 0.927 0.191 0.723 0.221 0.014
H14 1.614 -1.084 2.433 1.627 -1.125 2.476 0.239 -0.640 0.032 0.015
H15 0.947 0.125 1.481 0.927 0.140 1.496 0.667 -1.682 -0.444 -0.023
H16 0.658 -2.977 0.976 0.681 -2.857 0.940 -1.053 2.751 -0.292 0.158
H17 0.443 -1.866 -1.121 0.435 -1.807 -1.140 -0.847 0.727 1.062 0.015
H18 -1.092 -2.185 -0.514 -1.187 -2.163 -0.557 -3.373 -2.132 -0.579 0.149
H19 1.095 0.332 -1.704 1.097 0.371 -1.708 0.507 -0.061 -0.137 0.000
H20 0.583 2.711 -2.014 0.567 2.766 -1.982 -0.739 -0.320 0.366 0.003
H21 -1.576 3.730 -1.051 -1.527 3.689 -1.034 0.066 -0.298 0.016 0.008
H22 -3.047 2.215 0.212 -3.090 2.193 0.167 0.648 -0.521 -0.147 -0.005
H23 -2.570 -0.194 0.491 -2.555 -0.198 0.439 1.213 1.120 -1.446 0.044

Sum of the work: 1.713 eV. Energy above the relaxed shape: 1.750 eV